## Conformers, calculated (isolated molecules, atoms numbered as in the SMILES, hydrogens last, ±0.4 kJ/mol)

### N[C@H]1CNC[C@H]2C[C@H]([N+](=O)[O-])CC[C@@H]21

{"conformer": "1", "shape": "H15-N1-C2-C3 -55°; C7-C8-N9-O10 42°; N1 on C2 equatorial; C7 on C6 equatorial; C13 on C14 equatorial; C5 on C6 equatorial; N9 on C8 axial; C2 on C14 equatorial", "energy_above_the_lowest_kj_per_mol": 0.00}
{"conformer": "2", "shape": "H15-N1-C2-C3 170°; C7-C8-N9-O10 -135°; N1 on C2 equatorial; C7 on C6 equatorial; C13 on C14 equatorial; C5 on C6 equatorial; N9 on C8 axial; C2 on C14 equatorial", "energy_above_the_lowest_kj_per_mol": 1.58}
{"conformer": "3", "shape": "H15-N1-C2-C3 -57°; C7-C8-N9-O10 -65°", "energy_above_the_lowest_kj_per_mol": 20.38}
{"conformer": "4", "shape": "H15-N1-C2-C3 173°; C7-C8-N9-O10 -68°", "energy_above_the_lowest_kj_per_mol": 22.55}
{"conformer": "5", "shape": "H15-N1-C2-C3 176°; C7-C8-N9-O10 -66°", "energy_above_the_lowest_kj_per_mol": 23.48}

### N[C@H]1CNC[C@H]2C[C@@H]([N+](=O)[O-])CC[C@H]21

{"conformer": "1", "shape": "H15-N1-C2-C3 66°; C7-C8-N9-O10 133°; N1 on C2 equatorial; C7 on C6 equatorial; C13 on C14 axial; C5 on C6 axial; N9 on C8 axial; C2 on C14 equatorial", "energy_above_the_lowest_kj_per_mol": 0.00}
{"conformer": "2", "shape": "H15-N1-C2-C3 180°; C7-C8-N9-O10 -48°; N1 on C2 equatorial; C7 on C6 equatorial; C13 on C14 axial; C5 on C6 axial; N9 on C8 axial; C2 on C14 equatorial", "energy_above_the_lowest_kj_per_mol": 2.05}
{"conformer": "3", "shape": "H15-N1-C2-C3 -65°; C7-C8-N9-O10 133°; N1 on C2 equatorial; C7 on C6 equatorial; C13 on C14 axial; C5 on C6 axial; N9 on C8 axial; C2 on C14 equatorial", "energy_above_the_lowest_kj_per_mol": 2.92}
{"conformer": "4", "shape": "H15-N1-C2-C3 -49°; C7-C8-N9-O10 56°", "energy_above_the_lowest_kj_per_mol": 19.46}
{"conformer": "5", "shape": "H15-N1-C2-C3 175°; C7-C8-N9-O10 -125°", "energy_above_the_lowest_kj_per_mol": 22.50}